Vibrations of F[C@H]1CC[C@@H]2[C@H]3CCOCC[C@@H]3[C@H]21, C11H17FO (computed, gas phase, harmonic)

Harmonic vibrations (cm^-1): 75, 95, 130, 157, 181, 206, 265, 297, 368, 398, 428, 433, 486, 498, 558, 593, 642, 724, 800, 810, 836, 857, 871, 892, 914, 920, 954, 976, 1010, 1025, 1041, 1051, 1056, 1100, 1107, 1135, 1145, 1155, 1175, 1185, 1194, 1217, 1234, 1240, 1256, 1261, 1273, 1290, 1294, 1308, 1318, 1324, 1342, 1361, 1382, 1387, 1393, 1400, 1415, 1422, 1459, 1477, 1483, 1491, 1501, 1508, 1517, 2994, 2996, 3014, 3019, 3022, 3032, 3040, 3051, 3054, 3069, 3072, 3074, 3090, 3093, 3097, 3108, 3126
Zero-point energy: 701 kJ/mol
Entropy at 298.15 K (vibrations below 60 cm^-1 counted as 60): 431.0 J/(mol K)
Rotational constants (GHz): 1.614, 0.504, 0.442